Vibrations, calculated (isolated molecules, harmonic)

CC(=O)C/C(CP(C)C)=N/O, C7H14NO2P

Frequencies (harmonic, cm-1): 36, 42, 48, 90, 111, 134, 154, 192, 208, 217, 237, 276, 305, 340, 364, 397, 416, 502, 532, 573, 662, 695, 729, 740, 805, 822, 837, 853, 906, 909, 947, 967, 974, 1033, 1052, 1141, 1172, 1220, 1243, 1302, 1307, 1318, 1333, 1396, 1401, 1458, 1464, 1469, 1470, 1476, 1479, 1480, 1484, 1699, 1772, 3026, 3030, 3042, 3048, 3068, 3113, 3114, 3119, 3121, 3128, 3131, 3137, 3166, 3845
Zero-point energy: 129.1 kcal/mol
Entropy at 298.15 K (vibrations below 60 cm^-1 counted as 60): 495.6 J/(mol K)
Rotational constants (GHz): 1.379, 0.585, 0.458

CCC/C=C/C(F)(F)F, C6H9F3

Frequencies (harmonic, cm-1): 40, 74, 83, 113, 196, 246, 263, 308, 397, 415, 486, 562, 587, 690, 751, 826, 859, 900, 918, 998, 1037, 1073, 1124, 1128, 1173, 1203, 1261, 1294, 1313, 1328, 1340, 1368, 1399, 1420, 1489, 1502, 1508, 1517, 1739, 3025, 3036, 3038, 3065, 3085, 3112, 3120, 3170, 3193
Zero-point energy: 89.7 kcal/mol
Entropy at 298.15 K (vibrations below 60 cm^-1 counted as 60): 411.9 J/(mol K)
Rotational constants (GHz): 4.299, 0.574, 0.570

CCC/C=C\C(F)(F)F, C6H9F3

Frequencies (harmonic, cm-1): 28, 53, 83, 158, 187, 248, 287, 328, 408, 485, 503, 558, 604, 713, 739, 758, 841, 890, 916, 994, 1007, 1070, 1113, 1124, 1172, 1208, 1249, 1281, 1298, 1310, 1337, 1390, 1419, 1450, 1496, 1504, 1508, 1517, 1717, 3032, 3037, 3039, 3075, 3108, 3116, 3120, 3155, 3215
Zero-point energy: 89.8 kcal/mol
Entropy at 298.15 K (vibrations below 60 cm^-1 counted as 60): 407.7 J/(mol K)
Rotational constants (GHz): 3.258, 0.811, 0.763